## Calculated isomers (gas phase, 298.15 K)

### C4H9NO4S (±0.8 kJ/mol)

{"isomer": "C[S@@](=O)[C@H](CO)C[N+](=O)[O-]", "relative_enthalpy_kj_per_mol": 0.0}
{"isomer": "C[S@@](=O)[C@@H](CO)C[N+](=O)[O-]", "relative_enthalpy_kj_per_mol": 0.5}

### C8H14O2S2 (±2 kJ/mol)

{"isomer": "CS[C@@H]1CCC=C[C@H]1S(C)(=O)=O", "relative_enthalpy_kj_per_mol": 0.0}
{"isomer": "C[S@@](=O)CSC(=O)CC1CCC1", "relative_enthalpy_kj_per_mol": 75.0}
{"isomer": "C=C[C@@H](S)C[C@H](C=C)S(C)(=O)=O", "relative_enthalpy_kj_per_mol": 75.3}
{"isomer": "C[S@@](=O)COC(=S)CC1CCC1", "relative_enthalpy_kj_per_mol": 140.4}
{"isomer": "C=C[C@@H](OC/C=C\\SC)[S@@](C)=O", "relative_enthalpy_kj_per_mol": 185.0}
{"isomer": "C=C[C@@H](COC)S/C=C/[S@@](C)=O", "relative_enthalpy_kj_per_mol": 194.7}

### C12H11BO3 (±1.1 kJ/mol)

{"isomer": "OB(O)c1cccc(/C=C/c2ccco2)c1", "relative_enthalpy_kj_per_mol": 0.0}
{"isomer": "OB(O)c1cccc(/C=C\\c2ccco2)c1", "relative_enthalpy_kj_per_mol": 15.0}

### C6H8N2 (±0.8 kJ/mol)

{"isomer": "C=C/C(CC#N)=N\\C", "relative_enthalpy_kj_per_mol": 0.0}
{"isomer": "C=C/C(CC#N)=N/C", "relative_enthalpy_kj_per_mol": 2.1}

### C14H11ClO3 (±1.2 kJ/mol)

{"isomer": "O=C(/C=C/c1ccc(Cl)cc1)OCc1ccco1", "relative_enthalpy_kj_per_mol": 0.0}
{"isomer": "O=C(/C=C\\c1ccc(Cl)cc1)OCc1ccco1", "relative_enthalpy_kj_per_mol": 14.6}

### C8H10O2 (±0.8 kJ/mol)

{"isomer": "C#C[C@@H]1CC[C@@H](CO)C1=O", "relative_enthalpy_kj_per_mol": 0.0}
{"isomer": "C#C[C@@H]1CC[C@H](CO)C1=O", "relative_enthalpy_kj_per_mol": 1.1}

### C10H14FN3O2S (±1.1 kJ/mol)

{"isomer": "C/C(=N/O)[C@@H]1CC[C@@H](CO)[C@@H](F)c2nsnc21", "relative_enthalpy_kj_per_mol": 0.0}
{"isomer": "C/C(=N/O)[C@@H]1CC[C@@H](CO)[C@H](F)c2nsnc21", "relative_enthalpy_kj_per_mol": 4.5}
{"isomer": "C/C(=N\\O)[C@@H]1CC[C@@H](CO)[C@H](F)c2nsnc21", "relative_enthalpy_kj_per_mol": 5.5}
{"isomer": "C/C(=N/O)[C@@H]1CC[C@H](CO)[C@@H](F)c2nsnc21", "relative_enthalpy_kj_per_mol": 12.6}

### C9H14N2S (±2 kJ/mol)

{"isomer": "NC[C@@H]1CCc2sccc2[C@@H]1N", "relative_enthalpy_kj_per_mol": 0.0}
{"isomer": "CSc1cnc(C(C)(C)C)nc1", "relative_enthalpy_kj_per_mol": 1.3}
{"isomer": "CN(C)c1cccc(NCS)c1", "relative_enthalpy_kj_per_mol": 53.0}
{"isomer": "CC(C)(C)[C@@H]1Cc2[nH]ncc2S1", "relative_enthalpy_kj_per_mol": 53.7}
{"isomer": "CSc1ccc(C(C)(C)C)nn1", "relative_enthalpy_kj_per_mol": 77.8}